Tautomeric equilibria (calculated, gas phase, 298.15 K, ±0.018 to 0.04 eV)

| tautomer A | tautomer B | ΔH (A to B) (eV) | ΔG (A to B) (eV) |
| --- | --- | --- | --- |
| CC#CCSC(=O)CN(C)C | CC#CCSC(O)=CN(C)C | 0.652 | 0.651 |
| CC(=O)NC1CC(C(=O)O)CO1 | CC(O)=NC1CC(=C(O)O)CO1 | 1.549 | 1.556 |
| CC(=O)NC1CC(C(=O)O)CO1 | CC(=O)NC1CC(=C(O)O)CO1 | 1.151 | 1.110 |
| CC(=O)NC1CC(C(=O)O)CO1 | CC(O)=NC1CC(C(=O)O)CO1 | 0.452 | 0.497 |
| CC(=O)NC1CC(C(=O)O)CO1 | C=C(O)NC1CC(=C(O)O)CO1 | 2.170 | 2.169 |
| CSC(O)C(=O)OCN(C)C | CSC(=O)C(O)OCN(C)C | 0.348 | 0.324 |
| CSC(O)C(=O)OCN(C)C | CSC(O)=C(O)OCN(C)C | 1.222 | 1.208 |
| Nc1ccc(NC(=S)N[N+](=O)[O-])cc1 | Nc1ccc(NC(S)=N[N+](=O)[O-])cc1 | 0.247 | 0.230 |
| Nc1ccc(NC(=S)N[N+](=O)[O-])cc1 | Nc1ccc(N=C(S)N[N+](=O)[O-])cc1 | 0.442 | 0.422 |
| COC(C(=O)O)C(=O)O | COC(C(=O)O)=C(O)O | 0.380 | 0.388 |
| COC[Si](C)(CCC(C#N)=Nc1nnsn1)c1snnc1C#N | COC[Si](C)(CC=C(C#N)Nc1nnsn1)c1snnc1C#N | -0.266 | -0.307 |
| COC[Si](C)(CCC(C#N)=Nc1nnsn1)c1snnc1C#N | COC[Si](C)(CC=C(C#N)N=c1nns[nH]1)c1snnc1C#N | 0.664 | 0.627 |